Conformers (computed, isolated molecules, atoms numbered as in the SMILES, hydrogens last, from a machine-learned potential, ±0.4 kJ/mol)

CC(=O)CC=C=CC[SiH3]

conformer: shape | energy above the lowest (kJ/mol)
1: C1-C2-C4-C5 84°; C2-C4-C5-C6 -109°; C6-C7-C8-Si9 -100° | 0.00
2: C1-C2-C4-C5 -166°; C2-C4-C5-C6 130°; C6-C7-C8-Si9 100° | 0.77
3: C1-C2-C4-C5 85°; C2-C4-C5-C6 -112°; C6-C7-C8-Si9 -103° | 1.56
4: C1-C2-C4-C5 83°; C2-C4-C5-C6 -112°; C6-C7-C8-Si9 104° | 1.56
5: C1-C2-C4-C5 171°; C2-C4-C5-C6 -130°; C6-C7-C8-Si9 107° | 1.61

CC(=O)CC=C=CCc1ccc(C(F)(F)F)cc1

1: C1-C2-C4-C5 50°; C2-C4-C5-C6 97°; C6-C7-C8-C9 0°; C7-C8-C9-C10 -98°; C11-C12-C13-F14 -170° | 0.00
2: C1-C2-C4-C5 -166°; C2-C4-C5-C6 121°; C6-C7-C8-C9 15°; C7-C8-C9-C10 87°; C11-C12-C13-F14 57° | 2.33
3: C1-C2-C4-C5 160°; C2-C4-C5-C6 -122°; C6-C7-C8-C9 -19°; C7-C8-C9-C10 82°; C11-C12-C13-F14 164° | 3.47
4: C1-C2-C4-C5 -84°; C2-C4-C5-C6 -1°; C6-C7-C8-C9 121°; C7-C8-C9-C10 -70°; C11-C12-C13-F14 73° | 4.82
5: C1-C2-C4-C5 -174°; C2-C4-C5-C6 127°; C6-C7-C8-C9 110°; C7-C8-C9-C10 95°; C11-C12-C13-F14 85° | 10.13

CC(=O)CC=C=CCc1ccc(F)cc1

1: C1-C2-C4-C5 -152°; C2-C4-C5-C6 120°; C6-C7-C8-C9 22°; C7-C8-C9-C10 -82° | 0.00
2: C1-C2-C4-C5 -146°; C2-C4-C5-C6 119°; C6-C7-C8-C9 20°; C7-C8-C9-C10 98° | 0.11
3: C1-C2-C4-C5 80°; C2-C4-C5-C6 93°; C6-C7-C8-C9 107°; C7-C8-C9-C10 108° | 2.88
4: C1-C2-C4-C5 -170°; C2-C4-C5-C6 128°; C6-C7-C8-C9 115°; C7-C8-C9-C10 -79° | 4.93
5: C1-C2-C4-C5 166°; C2-C4-C5-C6 -128°; C6-C7-C8-C9 111°; C7-C8-C9-C10 95° | 5.61